# Computed conformers (isolated molecules, atoms numbered as in the SMILES, hydrogens last, machine-learned potential, ±0.1 kcal/mol)

## CC(C)(CF)Cc1nn[nH]c1/N=C\c1nnoc1Cl

| conformer | shape | energy above the lowest (kcal/mol) |
| --- | --- | --- |
| 1 | C1-C2-C4-F5 62°; C1-C2-C6-C7 177°; C2-C6-C7-N8 -98°; N10-C11-N12-C13 -136°; N12-C13-C14-N15 -153° | 0.00 |
| 2 | C1-C2-C4-F5 -60°; C1-C2-C6-C7 -56°; C2-C6-C7-N8 -82°; N10-C11-N12-C13 -136°; N12-C13-C14-N15 19° | 1.72 |
| 3 | C1-C2-C4-F5 -60°; C1-C2-C6-C7 -58°; C2-C6-C7-N8 -83°; N10-C11-N12-C13 -136°; N12-C13-C14-N15 16° | 1.74 |
| 4 | C1-C2-C4-F5 -178°; C1-C2-C6-C7 73°; C2-C6-C7-N8 -72°; N10-C11-N12-C13 -137°; N12-C13-C14-N15 15° | 1.80 |

## CP(C)[C@H](Cc1ccc(S(C)(=O)=O)nn1)C[C@@H]1CCCCCS1

| conformer | shape | energy above the lowest (kcal/mol) |
| --- | --- | --- |
| 1 | C1-P2-C4-C5 167°; P2-C4-C5-C6 48°; C4-C5-C6-C7 68°; C8-C9-S10-C11 -137°; P2-C4-C16-C17 177° | 0.00 |
| 2 | C1-P2-C4-C5 -164°; P2-C4-C5-C6 -177°; C4-C5-C6-C7 102°; C8-C9-S10-C11 138°; P2-C4-C16-C17 -145° | 0.56 |
| 3 | C1-P2-C4-C5 74°; P2-C4-C5-C6 51°; C4-C5-C6-C7 66°; C8-C9-S10-C11 141°; P2-C4-C16-C17 -168° | 1.69 |
| 4 | C1-P2-C4-C5 175°; P2-C4-C5-C6 63°; C4-C5-C6-C7 -115°; C8-C9-S10-C11 -140°; P2-C4-C16-C17 50° | 1.78 |
| 5 | C1-P2-C4-C5 -151°; P2-C4-C5-C6 -66°; C4-C5-C6-C7 -107°; C8-C9-S10-C11 156°; P2-C4-C16-C17 49° | 2.25 |

## COC(=O)[C@H]1CC[C@H]2C[C@@H](OC)C[C@H]21

| conformer | shape | energy above the lowest (kcal/mol) |
| --- | --- | --- |
| 1 | C1-O2-C3-O4 -1°; O2-C3-C5-C6 173°; C9-C10-O11-C12 -176° | 0.00 |
| 2 | C1-O2-C3-O4 -1°; O2-C3-C5-C6 174°; C9-C10-O11-C12 -70° | 0.09 |
| 3 | C1-O2-C3-O4 -1°; O2-C3-C5-C6 26°; C9-C10-O11-C12 -174° | 0.97 |
| 4 | C1-O2-C3-O4 -1°; O2-C3-C5-C6 12°; C9-C10-O11-C12 -71° | 1.11 |

## COC(=O)[C@H]1CC[C@H]2C[C@@H](OC)C[C@@H]21

| conformer | shape | energy above the lowest (kcal/mol) |
| --- | --- | --- |
| 1 | C1-O2-C3-O4 -1°; O2-C3-C5-C6 157°; C9-C10-O11-C12 -165° | 0.00 |
| 2 | C1-O2-C3-O4 -1°; O2-C3-C5-C6 155°; C9-C10-O11-C12 -70° | 0.03 |
| 3 | C1-O2-C3-O4 1°; O2-C3-C5-C6 89°; C9-C10-O11-C12 -164° | 0.38 |
| 4 | C1-O2-C3-O4 1°; O2-C3-C5-C6 -51°; C9-C10-O11-C12 -165° | 0.77 |
| 5 | C1-O2-C3-O4 1°; O2-C3-C5-C6 -54°; C9-C10-O11-C12 -69° | 0.88 |